**Isomers (calculated, gas phase, 298.15 K)**

**C4H7Cl2F (±1.4 kJ/mol)**

isomer            relative enthalpy (kJ/mol)
F[C@@H](Cl)CCCCl  0
FCC[C@@H](Cl)CCl  7

**C5H8Cl2OS (±0.8 kJ/mol)**

isomer                           relative enthalpy (kJ/mol)
O[C@@H]1C[C@@](S)(Cl)C[C@@H]1Cl  0
O[C@@H]1C[C@](S)(Cl)C[C@@H]1Cl   2
O[C@@H]1C[C@](S)(Cl)C[C@H]1Cl    4
O[C@@H]1C[C@@](S)(Cl)C[C@H]1Cl   5

**C7H12ClNO3 (±2 kJ/mol)**

isomer                                      relative enthalpy (kJ/mol)
CC(=O)NCC[C@@H](Cl)CC(=O)O                  0
CC(=O)NCC(=O)O[C@@H](C)CCl                  37
CC(=O)NC[C@@H](C)OC(=O)CCl                  45
CC(=O)OCN(C)C(=O)CCCl                       66
O=C(O)[C@@H]1CC[C@@](O)(Cl)CNC1             73
CO[C@@H]1C[C@H](C(N)=O)C[C@@]1(O)Cl         85
COC(=O)CN(C)C(=O)CCCl                       88
CO/C(CCCl)=N/CCC(=O)O                       111
CN(C)CC(=O)OC(=O)CCCl                       127
COC(=O)C/C(=N\CCCl)OC                       161
O/N=C/[C@@]1(O)CC[C@@H](O)C[C@@H]1Cl        248
CCO[C@@H]1C[C@H](Cl)[C@@H]([N+](=O)[O-])C1  397

**C10H15NO (±2 kJ/mol)**

isomer                               relative enthalpy (kJ/mol)
CC(=O)c1c(C)ccn1C(C)C                0
C#C[C@@]12CC[C@@H](N(C)C)[C@@H]1OC2  317